## Computed bonds broken and formed (gas phase, 298.15 K, bond dissociation enthalpies in kJ/mol, from a machine-learned potential, ±2 kJ/mol)

COc1ccc2ccc(O)nc2c1 + Br → CBr + Oc1ccc2ccc(O)nc2c1; broken C-O in COc1ccc2ccc(O)nc2c1 276.1, Br-H in Br 364.7; formed C-Br in CBr 293.5, O-H in Oc1ccc2ccc(O)nc2c1 368.4; ΔH 640.8 - 661.9 = -21.1 kJ/mol